## Enthalpies of homolysis (computed, isolated molecules, 298.15 K, ±0.02 eV)

### c1nnc2c(n1)SCC2

bond	radicals formed	enthalpy of homolysis (eV)
C-H	[CH]1CSc2ncnnc21 + [H]	3.732
C-H	[CH]1Cc2nncnc2S1 + [H]	3.993
C-H	[c]1nnc2c(n1)SCC2 + [H]	4.778

### c1nnc2ccoc2n1

bond	radicals formed	enthalpy of homolysis (eV)
C-H	[c]1nnc2ccoc2n1 + [H]	4.818
C-H	[c]1cc2nncnc2o1 + [H]	5.201
C-H	[c]1coc2ncnnc12 + [H]	5.246

### c1nnc2cnsc2n1

bond	radicals formed	enthalpy of homolysis (eV)
C-H	[c]1nsc2ncnnc12 + [H]	4.806
C-H	[c]1nnc2cnsc2n1 + [H]	4.823

### c1nnc2ncsc2n1

bond	radicals formed	enthalpy of homolysis (eV)
C-H	[c]1nc2nncnc2s1 + [H]	4.767
C-H	[c]1nnc2ncsc2n1 + [H]	4.840